Bond strengths of FCNc1ncn[nH]1, computed (isolated molecules, 298.15 K, from a machine-learned potential, ±1.9 kJ/mol)

| bond | radicals formed | bond dissociation enthalpy (kJ/mol) |
| --- | --- | --- |
| C-N | [CH2]F + [NH]c1ncn[nH]1 | 332 |
| N-H | FC[N]c1ncn[nH]1 + [H] | 379 |
| N-H | FCNC1=NC=N[N]1 + [H] | 392 |
| C-H | F[CH]Nc1ncn[nH]1 + [H] | 410 |
| C-N | [NH]CF + [c]1ncn[nH]1 | 459 |
| C-F | [F] + [CH2]Nc1ncn[nH]1 | 460 |
| C-H | FCNc1n[c]n[nH]1 + [H] | 496 |